One bond to hydrogen stretched or pressed, computed positions (Å) and forces (eV/Å, ±0.009). Atoms in the order of the SMILES, hydrogens last

molecule                                bond     relaxed length (Å)  length (Å)  force on H, away from its neighbour (eV/Å)  energy above the relaxed shape (eV)
O=[N+]([O-])c1ccc([C@H](Cl)CC2CCC2)cc1  C10–H20  1.091               1.201       -2.585                                      0.156

**O=[N+]([O-])c1ccc([C@H](Cl)CC2CCC2)cc1**

atom  x (Å)   y (Å)   z (Å)   Fx (eV/Å)  Fy (eV/Å)  Fz (eV/Å)
O1    3.012   1.968   3.857   0.010      0.002      -0.005
N2    2.220   1.044   3.968   -0.017     0.011      -0.013
O3    2.229   0.221   4.870   0.003      -0.015     0.019
C4    1.181   0.912   2.939   -0.014     0.006      -0.016
C5    1.167   1.811   1.886   0.008      -0.019     0.025
C6    0.180   1.674   0.917   -0.006     0.015      -0.022
C7    -0.769  0.659   1.003   0.012      0.029      -0.007
C8    -1.784  0.495   -0.093  -0.021     -0.148     0.097
Cl9   -3.446  0.555   0.595   -0.004     0.015      -0.006
C10   -1.611  -0.801  -0.875  -0.227     -1.730     1.414
C11   -0.259  -0.868  -1.554  -0.024     -0.121     0.047
C12   -0.006  -1.992  -2.584  -0.028     0.033      -0.009
C13   0.810   -0.978  -3.416  0.015      0.007      0.034
C14   0.075   0.155   -2.667  -0.020     0.004      -0.012
C15   -0.731  -0.225  2.082   -0.021     -0.005     0.000
C16   0.244   -0.106  3.058   0.035      0.021      0.000
H17   1.909   2.591   1.838   0.005      0.008      -0.002
H18   0.151   2.367   0.085   -0.003     -0.015     0.011
H19   -1.726  1.345   -0.769  0.008      0.003      -0.029
H20   -1.755  -1.731  -0.129  0.291      1.994      -1.619
H21   -2.403  -0.857  -1.625  -0.008     -0.085     0.068
H22   0.541   -0.869  -0.811  0.014      0.006      0.012
H23   -0.932  -2.259  -3.094  0.004      0.002      0.010
H24   0.488   -2.897  -2.241  0.012      -0.012     0.010
H25   1.865   -1.006  -3.144  -0.010     0.000      -0.007
H26   0.720   -1.016  -4.498  -0.005     0.001      -0.016
H27   -0.831  0.452   -3.199  0.002      0.003      0.000
H28   0.640   1.044   -2.396  -0.004     0.003      0.001
H29   -1.480  -1.000  2.165   -0.002     -0.002     0.001
H30   0.292   -0.777  3.900   -0.004     -0.010     0.012